## Reaction enthalpies from bond strengths (calculated, gas phase, 298.15 K, bond dissociation enthalpies in kcal/mol, ±0.5 kcal/mol)

O=C(C=CCS)C[N+](=O)[O-] + hydrogen peroxide (OO) → OC=CCS + O=C(O)C[N+](=O)[O-]: ΔH -71.1 kcal/mol
  broken: C-C in O=C(C=CCS)C[N+](=O)[O-] 98.1, O-O in hydrogen peroxide (OO) 50.1
  formed: C-O in OC=CCS 110.4, C-O in O=C(O)C[N+](=O)[O-] 108.9

O=C(C=CC[N+](=O)[O-])CBr + water (O) → O=C(C=CC[N+](=O)[O-])CO + hydrogen bromide (Br): ΔH 3.9 kcal/mol
  broken: C-Br in O=C(C=CC[N+](=O)[O-])CBr 61.8, O-H in water (O) 118.6
  formed: C-O in O=C(C=CC[N+](=O)[O-])CO 89.3, Br-H in hydrogen bromide (Br) 87.2

O=C(C=CC[N+](=O)[O-])CF + hydrogen chloride (Cl) → O=C(C=CCCl)CF + O=[NH+][O-]: ΔH 8.3 kcal/mol
  broken: C-N in O=C(C=CC[N+](=O)[O-])CF 40.6, Cl-H in hydrogen chloride (Cl) 103.0
  formed: C-Cl in O=C(C=CCCl)CF 64.9, N-H in O=[NH+][O-] 70.4

O=C(C=CC[N+](=O)[O-])CS + hydrogen ([H][H]) → C=CC(=O)CS + nitromethane (C[N+](=O)[O-]): ΔH -7.7 kcal/mol
  broken: C-C in O=C(C=CC[N+](=O)[O-])CS 99.9, H-H in hydrogen ([H][H]) 104.1
  formed: C-H in C=CC(=O)CS 110.7, C-H in nitromethane (C[N+](=O)[O-]) 101.0

O=C(C=CCc1ccccc1)Cc1ccccc1 + bromine (BrBr) → bromobenzene (Brc1ccccc1) + O=C(C=CCBr)Cc1ccccc1: ΔH -2.2 kcal/mol
  broken: C-C in O=C(C=CCc1ccccc1)Cc1ccccc1 86.5, Br-Br in bromine (BrBr) 46.0
  formed: C-Br in bromobenzene (Brc1ccccc1) 82.1, C-Br in O=C(C=CCBr)Cc1ccccc1 52.6